Calculated conformers (gas phase, atoms numbered as in the SMILES, hydrogens last, ±0.1 kcal/mol)

**COc1cn(C)c([C@H](N)[Si](C)(C)CC#N)c1O**

conformer	shape	energy above the lowest (kcal/mol)
1	C1-O2-C3-C4 -1°; N5-C7-C8-N9 -112°; C7-C8-N9-H26 -58°; C7-C8-Si10-C11 90°; C8-Si10-C13-C14 -55°	0.00
2	C1-O2-C3-C4 2°; N5-C7-C8-N9 -139°; C7-C8-N9-H26 -52°; C7-C8-Si10-C11 -44°; C8-Si10-C13-C14 62°	0.39
3	C1-O2-C3-C4 3°; N5-C7-C8-N9 -150°; C7-C8-N9-H26 66°; C7-C8-Si10-C11 -62°; C8-Si10-C13-C14 51°; hydrogen bond O17-H···N9 2.04 Å	1.15
4	C1-O2-C3-C4 3°; N5-C7-C8-N9 -152°; C7-C8-N9-H26 76°; C7-C8-Si10-C11 -170°; C8-Si10-C13-C14 76°; hydrogen bond O17-H···N9 2.00 Å	1.23
5	C1-O2-C3-C4 0°; N5-C7-C8-N9 -139°; C7-C8-N9-H26 60°; C7-C8-Si10-C11 68°; C8-Si10-C13-C14 179°	1.73

**CS(=O)(=O)CBc1ccc(N)cc1**

conformer	shape	energy above the lowest (kcal/mol)
1	C1-S2-C5-B6 -47°; S2-C5-B6-C7 -83°; C5-B6-C7-C8 -177°; C9-C10-N11-H22 -161°	0.00
2	C1-S2-C5-B6 60°; S2-C5-B6-C7 178°; C5-B6-C7-C8 180°; C9-C10-N11-H22 22°	0.11
3	C1-S2-C5-B6 180°; S2-C5-B6-C7 -180°; C5-B6-C7-C8 0°; C9-C10-N11-H22 -23°	0.19
4	C1-S2-C5-B6 67°; S2-C5-B6-C7 -103°; C5-B6-C7-C8 -3°; C9-C10-N11-H22 -22°	0.57

**NC(=O)N1CC[C@H](c2ccccc2)CC1=O**

conformer	shape	energy above the lowest (kcal/mol)
1	H17-N1-C2-O3 -174°; N1-C2-N4-C5 178°; C6-C7-C8-C9 -54°; hydrogen bond N1-H···O16 1.81 Å	0.00
2	H17-N1-C2-O3 -180°; N1-C2-N4-C5 179°; C6-C7-C8-C9 -55°; hydrogen bond N1-H···O16 1.84 Å	0.92

**N#Cc1ccccc1Oc1ccnc(NN)n1**

conformer	shape	energy above the lowest (kcal/mol)
1	C7-C8-O9-C10 -112°; C8-O9-C10-C11 -173°; N13-C14-N15-N16 14°; C14-N15-N16-H25 37°	0.00
2	C7-C8-O9-C10 -113°; C8-O9-C10-C11 -176°; N13-C14-N15-N16 165°; C14-N15-N16-H25 76°	0.08
3	C7-C8-O9-C10 -109°; C8-O9-C10-C11 -174°; N13-C14-N15-N16 -12°; C14-N15-N16-H25 -36°	0.16

**C#CC/C=C/c1cccc(CC)c1**

conformer	shape	energy above the lowest (kcal/mol)
1	C2-C3-C4-C5 0°; C4-C5-C6-C7 -9°; C9-C10-C11-C12 -92°	0.00
2	C2-C3-C4-C5 0°; C4-C5-C6-C7 -167°; C9-C10-C11-C12 -83°	0.02
3	C2-C3-C4-C5 1°; C4-C5-C6-C7 -10°; C9-C10-C11-C12 -99°	0.03
4	C2-C3-C4-C5 0°; C4-C5-C6-C7 166°; C9-C10-C11-C12 -94°	0.05
5	C2-C3-C4-C5 124°; C4-C5-C6-C7 -11°; C9-C10-C11-C12 88°	0.56

**C#CC/C=C\c1cccc(CC)c1**

conformer	shape	energy above the lowest (kcal/mol)
1	C2-C3-C4-C5 103°; C4-C5-C6-C7 140°; C9-C10-C11-C12 -104°	0.00
2	C2-C3-C4-C5 -103°; C4-C5-C6-C7 -142°; C9-C10-C11-C12 -83°	0.17
3	C2-C3-C4-C5 104°; C4-C5-C6-C7 -40°; C9-C10-C11-C12 87°	0.34
4	C2-C3-C4-C5 104°; C4-C5-C6-C7 -41°; C9-C10-C11-C12 -89°	0.37
5	C2-C3-C4-C5 -104°; C4-C5-C6-C7 -139°; C9-C10-C11-C12 -170°	0.69